Relaxed molecules: calculated positions (pm); atoms in no particular order

atom x y z
H1 248.5 229.4 49.7
H2 -107.8 265.2 90.3
H3 38.7 -331.3 -246.0
H4 105.4 409.8 -4.2
F5 25.9 -415.8 -65.0
O6 71.0 337.1 47.7
C7 145.1 218.6 16.6
C8 79.6 101.7 86.6
C9 -66.2 83.2 43.5
O10 48.6 -101.0 -148.6
H11 136.6 12.2 62.1
F12 -149.1 -361.0 -183.7
C13 -119.2 -49.8 86.7
H14 -181.8 -46.1 175.1
H15 144.4 201.1 -91.3
C16 -21.2 -326.4 -155.4
C17 -18.2 -186.5 -93.8
H18 -70.7 90.0 -65.6
H19 82.2 116.0 194.8
C20 -97.8 -168.7 28.1
H21 -143.2 -257.7 69.2
O22 -151.0 180.0 103.1

Bonds of each atom but hydrogen, with their lengths:
F5: C16 135.6
O6: H4 95.7, C7 143.2
C7: H1 109.1, O6 143.2, C8 151.2, H15 109.3
C8: C7 151.2, C9 153.2, H11 108.9, H19 109.2
C9: C8 153.2, C13 149.5, H18 109.4, O22 141.8
O10: C17 121.6
F12: C16 135.5
C13: C9 149.5, H14 108.4, C20 134.3
C16: H3 108.7, F5 135.6, F12 135.5, C17 152.9
C17: O10 121.6, C16 152.9, C20 146.7
C20: C13 134.3, C17 146.7, H21 108.0
O22: H2 96.4, C9 141.8

Double bonds: O10=C17, C13=C20

C9 [C@@H]: H18, O22, C8 clockwise seen from C13
C20=C13 Z: C17 and C9 on the same side

SMILES: O=C(/C=C\[C@@H](O)CCO)C(F)F

Atoms in the order of the SMILES: O10, C17, C20, C13, C9, O22, C8, C7, O6, C16, F5, F12


atom x y z
O1 202.7 155.6 -142.7
C2 148.2 -120.8 64.2
H3 -154.9 438.2 1.5
C4 95.1 95.3 -148.8
C5 117.5 -182.0 184.7
H6 242.6 -69.3 52.6
C7 -33.5 296.3 -106.8
C8 58.2 -124.5 -42.6
O9 44.5 -305.9 414.0
H10 19.2 -78.3 -248.1
C11 -160.0 375.5 -87.3
C12 -4.6 -246.7 196.8
O13 73.9 372.9 -97.9
H14 -189.6 -304.1 106.9
N15 -38.1 -311.8 324.1
H16 191.6 -83.8 -206.4
H17 151.2 312.8 -112.9
C18 -63.6 -190.4 -27.0
H19 -124.5 108.5 -134.5
H20 -133.6 -194.0 -109.5
F21 -266.6 293.2 -77.3
C22 92.9 -54.3 -171.5
H23 185.5 -180.4 268.4
C24 -96.1 -252.3 93.0
C25 -31.8 163.0 -130.3
O26 -146.4 -367.7 332.3
F27 -179.5 455.3 -194.9

Bonds of each atom but hydrogen, with their lengths:
O1: C4 123.5
C2: C5 138.6, H6 108.2, C8 139.7
C4: O1 123.5, C22 151.3, C25 145.0
C5: C2 138.6, C12 138.7, H23 107.9
C7: C11 150.5, O13 132.2, C25 135.4
C8: C2 139.7, C18 139.4, C22 150.8
O9: N15 122.2
C11: H3 108.8, C7 150.5, F21 135.0, F27 135.4
C12: C5 138.7, N15 146.9, C24 138.5
O13: C7 132.2, H17 99.1
N15: O9 122.2, C12 146.9, O26 122.2
C18: C8 139.4, H20 108.3, C24 138.9
F21: C11 135.0
C22: C4 151.3, C8 150.8, H10 109.0, H16 108.8
C24: C12 138.5, H14 107.8, C18 138.9
C25: C4 145.0, C7 135.4, H19 107.6
O26: N15 122.2
F27: C11 135.4

Double bonds: O1=C4, C7=C25, O9=N15
Aromatic bonds: C2:C5, C2:C8, C5:C12, C8:C18, C12:C24, C18:C24

C25=C7 Z: C4 and O13 on the same side

SMILES: O=C(/C=C(\O)C(F)F)Cc1ccc([N+](=O)[O-])cc1

Atoms in the order of the SMILES: O1, C4, C25, C7, O13, C11, F27, F21, C22, C8, C18, C24, C12, N15, O9, O26, C5, C2


atom x y z
O1 127.9 -95.9 77.1
C2 257.0 -64.1 130.4
O3 119.7 113.3 -4.5
C4 -106.4 28.4 -171.9
C5 69.5 4.5 10.2
C6 -167.9 74.6 -44.3
H7 249.0 16.8 202.6
H8 -166.3 -32.9 -237.4
H9 324.3 -33.8 50.7
H10 -35.5 95.0 -218.7
H11 -96.2 -135.1 -20.3
H12 -330.8 15.3 115.0
C13 -63.2 -34.8 -42.0
H14 -134.8 170.5 -7.6
S15 -338.4 33.1 -17.4
H16 292.0 -154.8 178.0

Bonds of each atom but hydrogen, with their lengths:
O1: C2 143.2, C5 134.0
C2: O1 143.2, H7 108.7, H9 108.6, H16 108.2
O3: C5 120.7
C4: C6 149.0, H8 107.9, H10 107.9, C13 150.8
C5: O1 134.0, O3 120.7, C13 147.9
C6: C4 149.0, C13 151.4, H14 107.9, S15 177.5
C13: C4 150.8, C5 147.9, C6 151.4, H11 107.8
S15: C6 177.5, H12 133.8

Double bond: O3=C5

SMILES: COC(=O)[C@@H]1C[C@H]1S

Atoms in the order of the SMILES: C2, O1, C5, O3, C13, C4, C6, S15


atom x y z
H1 51.1 -172.5 139.2
H2 355.7 -2.5 -145.2
C3 93.4 -255.2 -52.5
H4 221.8 69.2 -235.8
H5 12.1 -351.3 112.0
C6 50.6 -258.1 73.9
H7 -141.1 260.8 134.5
H8 -254.6 -24.9 128.0
C9 262.0 52.2 -136.1
H10 89.0 -342.9 -115.5
H11 -239.2 80.5 -97.0
C12 -256.8 145.9 -13.0
C13 31.2 43.4 -42.1
C14 163.0 -27.0 -53.2
H15 -338.5 123.6 193.3
H16 42.1 83.5 162.0
C17 -16.6 94.7 71.2
H18 281.1 148.6 -89.2
C19 -146.5 163.9 86.7
H20 204.0 -45.7 46.5
H21 -24.1 53.2 -134.9
O22 147.8 -152.1 -121.2
C23 -268.3 82.1 122.7
H24 -319.6 231.1 -34.1

Bonds of each atom but hydrogen, with their lengths:
C3: C6 133.5, H10 108.1, O22 135.3
C6: H1 107.7, C3 133.5, H5 107.8
C9: H2 108.9, H4 108.8, C14 151.5, H18 108.9
C12: H11 107.9, C19 149.8, C23 150.4, H24 107.9
C13: C14 149.8, C17 133.2, H21 108.5
C14: C9 151.5, C13 149.8, H20 109.4, O22 143.2
C17: C13 133.2, H16 108.7, C19 148.0
C19: H7 108.2, C12 149.8, C17 148.0, C23 151.1
O22: C3 135.3, C14 143.2
C23: H8 108.0, C12 150.4, H15 107.9, C19 151.1

Double bonds: C3=C6, C13=C17

C14 [C@@H]: H20, C9, C13 clockwise seen from O22
C13=C17 E: C14 and C19 on opposite sides

SMILES: C=CO[C@@H](C)/C=C/C1CC1

Atoms in the order of the SMILES: C6, C3, O22, C14, C9, C13, C17, C19, C23, C12


atom x y z
C1 -218.3 -211.1 -165.7
C2 -153.7 26.5 -189.8
C3 344.6 21.0 188.4
C4 68.1 51.3 205.0
C5 50.2 22.2 -44.6
H6 -135.9 -419.6 -133.0
H7 451.8 9.4 184.4
C8 265.9 15.1 74.1
C9 -267.9 -75.5 -187.3
H10 -323.0 -70.5 -281.2
H11 100.2 73.5 417.3
C12 282.1 42.0 309.8
H13 108.7 1.5 -133.7
C14 -173.9 -321.8 -148.4
H15 -127.2 240.9 -239.5
C16 144.8 57.4 320.3
H17 313.2 -1.6 -21.9
H18 -80.8 -0.9 -266.7
H19 -39.0 62.9 213.3
F20 356.5 47.9 421.3
H21 -338.5 -48.5 -108.9
C22 -205.6 164.3 -225.8
O23 -322.4 192.2 -237.0
H24 -145.0 55.9 27.9
C25 127.1 30.0 79.9
C26 -82.1 36.1 -58.3

Bonds of each atom but hydrogen, with their lengths:
C1: C9 146.0, C14 120.5
C2: C9 153.1, H18 109.4, C22 151.6, C26 150.0
C3: H7 107.9, C8 138.9, C12 138.1
C4: C16 138.6, H19 108.0, C25 139.9
C5: H13 108.6, C25 146.5, C26 133.7
C8: C3 138.9, H17 108.3, C25 139.7
C9: C1 146.0, C2 153.1, H10 109.0, H21 108.9
C12: C3 138.1, C16 138.6, F20 134.2
C14: C1 120.5, H6 106.0
C16: C4 138.6, H11 108.0, C12 138.6
F20: C12 134.2
C22: C2 151.6, H15 110.5, O23 120.6
O23: C22 120.6
C25: C4 139.9, C5 146.5, C8 139.7
C26: C2 150.0, C5 133.7, H24 108.5

Double bonds: C5=C26, C22=O23
Triple bond: C1#C14
Aromatic bonds: C3:C8, C3:C12, C4:C16, C4:C25, C8:C25, C12:C16

C2 [C@@H]: H18, C22, C26 clockwise seen from C9
C26=C5 E: C2 and C25 on opposite sides

SMILES: C#CC[C@@H](C=O)/C=C/c1ccc(F)cc1

Atoms in the order of the SMILES: C14, C1, C9, C2, C22, O23, C26, C5, C25, C8, C3, C12, F20, C16, C4


atom x y z
O1 46.8 207.2 293.2
H2 -36.5 -252.8 -207.1
C3 65.5 168.0 58.0
C4 48.2 -111.3 30.1
C5 -2.0 161.0 193.8
H6 105.8 -201.5 10.9
H7 1.7 -117.0 128.3
S8 169.6 23.5 24.4
H9 -144.1 64.5 107.9
H10 -101.1 -106.0 -284.3
O11 -120.4 98.0 196.4
H12 72.5 -120.2 -244.7
H13 -6.6 182.2 -22.3
C14 -28.8 -144.2 -213.0
O15 -151.7 -16.5 -53.7
H16 135.4 251.2 59.3
C17 -54.2 -86.2 -77.3

Bonds of each atom but hydrogen, with their lengths:
O1: C5 120.0
C3: C5 151.8, S8 181.2, H13 108.8, H16 108.7
C4: H6 108.7, H7 108.8, S8 181.5, C17 150.5
C5: O1 120.0, C3 151.8, O11 134.1
S8: C3 181.2, C4 181.5
O11: C5 134.1, H9 97.6
C14: H2 109.0, H10 108.5, H12 108.8, C17 149.7
O15: C17 122.2
C17: C4 150.5, C14 149.7, O15 122.2

Double bonds: O1=C5, O15=C17

SMILES: CC(=O)CSCC(=O)O

Atoms in the order of the SMILES: C14, C17, O15, C4, S8, C3, C5, O1, O11